**Electron affinities of radicals (computed, isolated molecules, 298.15 K, machine-learned potential, ±0.02 eV)**

radical: anion, electron affinity (eV)
- CC(C)C1CCN(C([NH])=O)C1: CC(C)C1CCN(C([NH-])=O)C1, 2.512
- COCC[C](CO)S(C)(=O)=O: COCC[C-](CO)S(C)(=O)=O, 2.141
- COCCC(C[O])S(C)(=O)=O: COCCC(C[O-])S(C)(=O)=O, 2.767
- [CH2]S(=O)(=O)C(CO)CCOC: [CH2-]S(=O)(=O)C(CO)CCOC, 2.486